Vibrations (computed, isolated molecules, harmonic)

CN[C@@]1([C@@H](N)/C=C\C=N/O)NCC[C@H]1S(N)(=O)=O, C9H19N5O3S:

Frequencies (harmonic, cm-1): 34, 52, 64, 104, 115, 122, 130, 160, 176, 186, 208, 230, 245, 258, 267, 279, 291, 300, 322, 347, 365, 414, 433, 451, 463, 493, 514, 535, 547, 595, 624, 649, 689, 700, 738, 765, 816, 830, 858, 886, 896, 904, 907, 929, 939, 944, 954, 996, 1005, 1009, 1044, 1055, 1087, 1102, 1118, 1129, 1152, 1159, 1172, 1183, 1193, 1216, 1235, 1264, 1268, 1279, 1296, 1327, 1342, 1345, 1366, 1384, 1388, 1413, 1438, 1450, 1493, 1501, 1507, 1515, 1529, 1544, 1550, 1659, 1681, 1689, 3023, 3062, 3066, 3070, 3096, 3099, 3118, 3126, 3128, 3149, 3167, 3203, 3480, 3496, 3509, 3510, 3600, 3622, 3831
Zero-point energy: 194.7 kcal/mol
Entropy at 298.15 K (vibrations below 60 cm^-1 counted as 60): 573.9 J/(mol K)
Rotational constants (GHz): 0.659, 0.257, 0.237

CN[C@@]1([C@@H](N)/C=C\C=N\O)NCC[C@H]1S(N)(=O)=O, C9H19N5O3S:

Frequencies (harmonic, cm-1): 21, 39, 62, 70, 115, 127, 131, 139, 155, 186, 207, 211, 251, 258, 265, 289, 300, 324, 335, 356, 373, 417, 419, 431, 437, 470, 500, 513, 554, 579, 588, 607, 650, 720, 730, 743, 784, 807, 825, 849, 870, 915, 937, 953, 955, 984, 993, 1013, 1027, 1042, 1070, 1090, 1105, 1118, 1141, 1145, 1152, 1154, 1160, 1182, 1215, 1242, 1250, 1272, 1277, 1287, 1304, 1306, 1346, 1359, 1372, 1388, 1399, 1425, 1452, 1472, 1480, 1494, 1513, 1523, 1532, 1546, 1613, 1638, 1667, 1688, 3034, 3059, 3065, 3069, 3078, 3102, 3107, 3126, 3132, 3138, 3178, 3201, 3370, 3478, 3519, 3534, 3573, 3600, 3841
Zero-point energy: 194.6 kcal/mol
Entropy at 298.15 K (vibrations below 60 cm^-1 counted as 60): 581.4 J/(mol K)
Rotational constants (GHz): 0.633, 0.233, 0.211

CN[C@@]1([C@@H](Nc2ccn[nH]2)SC)C[C@@H]1N, C9H17N5S:

Frequencies (harmonic, cm-1): 51, 58, 71, 76, 97, 118, 155, 165, 175, 204, 208, 237, 265, 289, 307, 334, 372, 406, 452, 477, 504, 541, 619, 637, 684, 724, 734, 743, 747, 772, 812, 848, 858, 886, 924, 932, 934, 971, 979, 998, 1001, 1044, 1051, 1057, 1083, 1090, 1113, 1141, 1160, 1170, 1196, 1209, 1250, 1282, 1298, 1322, 1334, 1343, 1362, 1386, 1420, 1439, 1456, 1476, 1481, 1484, 1489, 1494, 1505, 1536, 1555, 1628, 1654, 2994, 3048, 3082, 3099, 3126, 3135, 3140, 3148, 3151, 3246, 3247, 3266, 3486, 3528, 3567, 3568, 3584
Zero-point energy: 170.5 kcal/mol
Entropy at 298.15 K (vibrations below 60 cm^-1 counted as 60): 531.5 J/(mol K)
Rotational constants (GHz): 0.756, 0.419, 0.339